## Isomers (computed, isolated molecules, 298.15 K)

### C13H18N6O4 (±0.3 kcal/mol)

| isomer | ΔH relative to the lowest isomer listed (kcal/mol) |
| --- | --- |
| CC[C@@H](C[C@H](C(=O)OC)c1nn[nH]c1OC)c1nnncc1O | 3.3 |
| CC[C@@H](C[C@@H](C(=O)OC)c1nn[nH]c1OC)c1nnncc1O | 0.0 |

### C21H31NO (±0.3 kcal/mol)

| isomer | ΔH relative to the lowest isomer listed (kcal/mol) |
| --- | --- |
| CN(c1ccccc1)[C@@H]1CC[C@H]2CCC[C@@H]3OCCC[C@H]3[C@@H]2C1 | 0.0 |
| CN(c1ccccc1)[C@@H]1CC[C@H]2CCC[C@@H]3OCCC[C@@H]3[C@H]2C1 | 5.6 |
| CN(c1ccccc1)[C@@H]1CC[C@@H]2CCC[C@H]3OCCC[C@@H]3[C@@H]2C1 | 5.3 |
| CN(c1ccccc1)[C@@H]1CC[C@H]2CCC[C@@H]3OCCC[C@@H]3[C@@H]2C1 | 2.0 |

### C12H9N3O3 (±0.8 kcal/mol)

| isomer | ΔH relative to the lowest isomer listed (kcal/mol) |
| --- | --- |
| O=C(O)c1ccccc1CC#COc1nnc[nH]1 | 24.5 |
| C#COC(=O)c1cccc2nnc(OCC)nc12 | 44.0 |
| O=C(Cc1ccnnc1[N+](=O)[O-])c1ccccc1 | 59.5 |
| COC(=O)c1cc(C#N)c2c(OC)cnnc2c1 | 0.0 |

### C13H18O2S2 (±0.3 kcal/mol)

| isomer | ΔH relative to the lowest isomer listed (kcal/mol) |
| --- | --- |
| C#C[C@@H]1CSC[C@@](COC)([C@H](C#C)CO)[C@@H]1S | 0.0 |
| C#C[C@@H]1CSC[C@](COC)([C@@H](C#C)CO)[C@@H]1S | 0.6 |
| C#C[C@@H]1CSC[C@@](COC)([C@@H](C#C)CO)[C@H]1S | 3.2 |
| C#C[C@@H]1CSC[C@@](COC)([C@@H](C#C)CO)[C@@H]1S | 3.2 |

### C12H13NO5 (±0.8 kcal/mol)

| isomer | ΔH relative to the lowest isomer listed (kcal/mol) |
| --- | --- |
| CC(=O)O[C@@H](C[C@@H]1CO1)c1ccc([N+](=O)[O-])cc1 | 22.8 |
| O=C1OC[C@@H](CCO)[C@@H]1c1ccc([N+](=O)[O-])cc1 | 0.0 |
| C=C[C@@H](CO)OC(=O)Cc1ccc([N+](=O)[O-])cc1 | 15.5 |
| CC(=O)C[C@@H](O)C(=O)Cc1ccc([N+](=O)[O-])cc1 | 3.3 |
| COC[C@@H]1C(=O)OC[C@@H]1c1ccc([N+](=O)[O-])cc1 | 9.5 |
| COC[C@@H]1COC(=O)[C@H]1c1ccc([N+](=O)[O-])cc1 | 9.6 |

### C7H9BrO2 (±0.2 kcal/mol)

| isomer | ΔH relative to the lowest isomer listed (kcal/mol) |
| --- | --- |
| CC(=O)O[C@@H]1C[C@@H]1/C=C\Br | 0.1 |
| CC(=O)O[C@@H]1C[C@@H]1/C=C/Br | 0.6 |
| CC(=O)O[C@@H]1C[C@H]1/C=C\Br | 0.0 |
| CC(=O)O[C@@H]1C[C@H]1/C=C/Br | 0.8 |